# Conformers of C=C(C)/C=C\CF (calculated, gas phase, atoms numbered as in the SMILES, hydrogens last, ±0.1 kcal/mol)

conformer,shape,ΔE (kcal/mol)
1,C1-C2-C4-C5 42°; C4-C5-C6-F7 141°,0.00
2,C1-C2-C4-C5 -44°; C4-C5-C6-F7 95°,0.36
3,C1-C2-C4-C5 -180°; C4-C5-C6-F7 179°,0.88